Computed bond strengths (gas phase, 298.15 K, ±0.5 kcal/mol)

Cc1cocc1-c1ccccc1

| bond | radicals formed | bond dissociation enthalpy (kcal/mol) |
| --- | --- | --- |
| C-H | [CH2]c1cocc1-c1ccccc1 + [H] | 90.5 |
| C-C | [CH3] + [c]1cocc1-c1ccccc1 | 110.0 |
| C-H | Cc1cocc1-c1c[c]ccc1 + [H] | 112.6 |
| C-H | Cc1cocc1-c1[c]cccc1 + [H] | 112.8 |
| C-H | Cc1cocc1-c1cc[c]cc1 + [H] | 112.9 |
| C-H | Cc1co[c]c1-c1ccccc1 + [H] | 119.5 |
| C-H | Cc1[c]occ1-c1ccccc1 + [H] | 119.7 |
| C-C | Cc1[c]coc1 + [c]1ccccc1 | 124.4 |

Cc1cocc1C

| bond | radicals formed | bond dissociation enthalpy (kcal/mol) |
| --- | --- | --- |
| C-H | [CH2]c1cocc1C + [H] | 90.2 |
| C-C | [CH3] + Cc1[c]coc1 | 110.5 |
| C-H | Cc1[c]occ1C + [H] | 119.5 |